**Calculated deprotonation enthalpies (isolated molecules, 298.15 K, ±2 kJ/mol)**

**CCc1ccnc(C(=O)O)c1**

ion formed: atom, deprotonation enthalpy (kJ/mol)
- CCc1ccnc(C(=O)[O-])c1: O, 1447

**CCc1ccnc(CN)c1**

- CCc1ccnc(C[NH-])c1: N, 1634

**CCc1ccnc(CO)c1**

- CCc1ccnc(C[O-])c1: O, 1551

**CCc1ccnc(OC(C)=O)c1**

- [CH2-]C(=O)Oc1cc(CC)ccn1: C, 1506

**CCc1ccnc(S)c1**

- CCc1ccnc([S-])c1: S, 1426

**CN(C)c1cc(C(=O)O)ccn1**

- CN(C)c1cc(C(=O)[O-])ccn1: O, 1408